Bond lengths and angles, computed (gas phase, atoms numbered as in the SMILES, hydrogens last):

C#C[C@]12[C@H]3CCNC[C@H]3C[C@]1(O)NCN2C:

bond: length (Å)
- C1#C2: 1.207
- C2-C3: 1.478
- C3-C4: 1.542
- C4-C5: 1.538
- C5-C6: 1.528
- C6-N7: 1.457
- N7-C8: 1.455
- C8-C9: 1.532
- C9-C10: 1.566
- C10-C11: 1.509
- C11-O12: 1.425
- C11-N13: 1.443
- N13-C14: 1.481
- C14-N15: 1.483
- N15-C16: 1.451
- C11-C3: 1.537
- N15-C3: 1.463
- C9-C4: 1.583

angle: value (degrees)
- C1-C2-C3: 176.0
- C2-C3-C4: 107.2
- C2-C3-C11: 110.8
- C2-C3-N15: 111.3
- C4-C3-C11: 103.4
- C4-C3-N15: 125.2
- C11-C3-N15: 97.7
- C3-C4-C5: 115.3
- C3-C4-C9: 99.7
- C5-C4-C9: 117.7
- C4-C5-C6: 113.1
- C5-C6-N7: 113.5
- C6-N7-C8: 109.3
- N7-C8-C9: 115.4

C#C[C@]12[C@H]3CCNC[C@H]3C[C@@]1(O)NCN2C:

bond: length (Å)
- C1#C2: 1.208
- C2-C3: 1.470
- C3-C4: 1.552
- C4-C5: 1.528
- C5-C6: 1.520
- C6-N7: 1.457
- N7-C8: 1.456
- C8-C9: 1.520
- C9-C10: 1.527
- C10-C11: 1.524
- C11-O12: 1.416
- C11-N13: 1.455
- N13-C14: 1.453
- C14-N15: 1.448
- N15-C16: 1.447
- C11-C3: 1.586
- N15-C3: 1.463
- C9-C4: 1.541

angle: value (degrees)
- C1-C2-C3: 177.9
- C2-C3-C4: 110.6
- C2-C3-C11: 110.3
- C2-C3-N15: 112.1
- C4-C3-C11: 105.2
- C4-C3-N15: 115.1
- C11-C3-N15: 103.0
- C3-C4-C5: 113.0
- C3-C4-C9: 102.7
- C5-C4-C9: 111.1
- C4-C5-C6: 110.2
- C5-C6-N7: 108.9
- C6-N7-C8: 110.8
- N7-C8-C9: 110.4

C#C[C@]12C[C@@H](C(=C)C(C)=O)NC[C@]1(C(C)=O)CCN2C(F)(F)F:

bond: length (Å)
- C1#C2: 1.206
- C2-C3: 1.483
- C3-C4: 1.530
- C4-C5: 1.531
- C5-C6: 1.511
- C6=C7: 1.338
- C6-C8: 1.494
- C8-C9: 1.508
- C8=O10: 1.219
- C5-N11: 1.475
- N11-C12: 1.465
- C12-C13: 1.519
- C13-C14: 1.545
- C14-C15: 1.514
- C14=O16: 1.208
- C13-C17: 1.532
- C17-C18: 1.539
- C18-N19: 1.478
- N19-C20: 1.389
- C20-F21: 1.338
- C20-F22: 1.355
- C20-F23: 1.333
- C13-C3: 1.550
- N19-C3: 1.467

angle: value (degrees)
- C1-C2-C3: 177.5
- C2-C3-C4: 108.8
- C2-C3-C13: 109.9
- C2-C3-N19: 110.2
- C4-C3-C13: 109.4
- C4-C3-N19: 118.0
- C13-C3-N19: 100.1
- C3-C4-C5: 108.5
- C4-C5-C6: 112.6
- C4-C5-N11: 111.0
- C6-C5-N11: 108.9
- C5-C6-C7: 124.1
- C5-C6-C8: 115.7
- C7-C6-C8: 120.2